Heats of reaction (computed, gas phase, 298.15 K, ±4 kJ/mol)

reaction: type, ΔH (kJ/mol), ΔG (kJ/mol)
ClCc1cccc(-c2ccncc2)c1 + methane (C) ⇌ chloromethane (CCl) + Cc1cccc(-c2ccncc2)c1: exchange of groups with methane, 12, 4
ClCc1cccc(CC2CCC2)c1 + water (O) ⇌ OCc1cccc(CC2CCC2)c1 + hydrogen chloride (Cl): exchange of chlorine for hydroxyl, 25, 26
ClCc1cccc(CCc2ccccc2)c1 + methane (C) ⇌ ethylbenzene (CCc1ccccc1) + Cc1cccc(CCl)c1: exchange of groups with methane, 19, 1
Clc1ccc(Cc2cccc(Cl)c2)cc1 + chlorine (ClCl) ⇌ Clc1ccc(C(Cl)c2cccc(Cl)c2)cc1 + hydrogen chloride (Cl): chlorination of a saturated carbon, -115, -112
FC(F)(F)c1ccc(Cc2cccc(Br)c2)cc1 + chlorine (ClCl) ⇌ FC(F)(F)c1ccc(C(Cl)c2cccc(Br)c2)cc1 + hydrogen chloride (Cl): chlorination of a saturated carbon, -113, -110
FC(F)Cc1cccc(C2CC2)c1 + chlorine (ClCl) ⇌ FC(F)Cc1cccc(C2CC2Cl)c1 + hydrogen chloride (Cl): chlorination of a saturated carbon, -114, -112